Computed conformers (isolated molecules, atoms numbered as in the SMILES, hydrogens last, ±0.1 kcal/mol)

CSc1cnc([P@@](C)CP(C)C)c(CCc2cnsc2S)n1:

conformer: shape | ΔE (kcal/mol)
1: C1-S2-C3-C4 -180°; N5-C6-P7-C8 -54°; C6-P7-C9-P10 -166°; P7-C9-P10-C11 -168°; C6-C13-C14-C15 109° | 0.00
2: C1-S2-C3-C4 180°; N5-C6-P7-C8 -74°; C6-P7-C9-P10 70°; P7-C9-P10-C11 74°; C6-C13-C14-C15 92° | 0.48
3: C1-S2-C3-C4 -179°; N5-C6-P7-C8 -49°; C6-P7-C9-P10 -179°; P7-C9-P10-C11 -178°; C6-C13-C14-C15 87° | 1.11
4: C1-S2-C3-C4 -179°; N5-C6-P7-C8 -8°; C6-P7-C9-P10 -175°; P7-C9-P10-C11 -74°; C6-C13-C14-C15 127° | 2.44
5: C1-S2-C3-C4 -180°; N5-C6-P7-C8 -54°; C6-P7-C9-P10 -175°; P7-C9-P10-C11 -74°; C6-C13-C14-C15 -85° | 4.76

c1cc2c(cn1)CC[C@@H](C[C@]13CCCCC[C@@H]1SCC3)CS2:

1: C8-C9-C10-C11 -109°; C9-C10-C11-C12 -62° | 0.00
2: C8-C9-C10-C11 -149°; C9-C10-C11-C12 -67° | 0.67
3: C8-C9-C10-C11 -65°; C9-C10-C11-C12 -44° | 1.72
4: C8-C9-C10-C11 -169°; C9-C10-C11-C12 -88° | 1.89
5: C8-C9-C10-C11 -176°; C9-C10-C11-C12 -82° | 2.48

c1cc2c(cn1)CC[C@@H](C[C@]13CCCCC[C@H]1SCC3)CS2:

1: C8-C9-C10-C11 -122°; C9-C10-C11-C12 67° | 0.00
2: C8-C9-C10-C11 -137°; C9-C10-C11-C12 72° | 0.04
3: C8-C9-C10-C11 -135°; C9-C10-C11-C12 -59° | 1.00
4: C8-C9-C10-C11 -175°; C9-C10-C11-C12 37° | 2.98
5: C8-C9-C10-C11 -168°; C9-C10-C11-C12 148° | 3.91

Fc1ccc(N2C[C@@H]2c2ccco2)cc1:

1: C4-C5-N6-C7 -130°; C7-C8-C9-C10 -71° | 0.00
2: C4-C5-N6-C7 -47°; C7-C8-C9-C10 171° | 0.17
3: C4-C5-N6-C7 -47°; C7-C8-C9-C10 6° | 0.42
4: C4-C5-N6-C7 57°; C7-C8-C9-C10 19° | 0.59